## Reaction thermochemistry, calculated (isolated molecules, 298.15 K, from a machine-learned potential, ±0.02 eV)

reaction: reaction enthalpy (eV)
CN=CCC(F)(F)F + [H][H] = CNCCC(F)(F)F: -0.903
CN=CCC(F)(F)F + ClCl = FC(F)(F)CC=NCCl + Cl: -1.173
CN=CCC(F)(F)F + C = C=NC + CCC(F)(F)F: 0.243
CN=CCC(F)(F)F + ClCl = CN=CC(Cl)C(F)(F)F + Cl: -1.036
CN=CCC(F)F + ClCl = CN=CCC(F)(F)Cl + Cl: -1.291
CN=CCC(F)F + C = CCC=NC + FCF: 0.374
CN=CCC(F)F + ClCl = CN=CC(Cl)C(F)F + Cl: -1.090
CN=CCC(F)F + [H][H] = CNCCC(F)F: -0.905
CN=CCC(N)=O + O = CN=CCC(=O)O + N: 0.124
CN=CCC(N)=O + ClCl = NC(=O)CC=NCCl + Cl: -1.180
CN=CCC(N)=O + ClCl = CN=CC(Cl)C(N)=O + Cl: -1.088
CN=CCC(N)=O + C = C=NC + CCC(N)=O: 0.399
CN=CCC1CO1 + ClCl = CN=CC(Cl)C1CO1 + Cl: -1.222
CN=CCC1CO1 + C = CC1CO1 + CC=NC: 0.074
CN=CCC1CO1 + O = CN=CCC(O)CO: -1.139
CN=CCC1CO1 + C = C=NC + CCC1CO1: 0.323
CN=CCC=O + NO = CN=CCC=NO + O: -0.570
CN=CCC=O + CO = CN=CCC(O)OC: -0.646
CN=CCC=O + C = C=O + CCC=NC: 0.422
CN=CCC=O + ClCl = O=CCC=NCCl + Cl: -1.200
CN=CCCC#N + C = C#N + CCCC=NC: 0.475
CN=CCCC#N + ClCl = CN=CC(Cl)CC#N + Cl: -1.169
CN=CCCC#N + ClCl = N#CCCC=NCCl + Cl: -1.185
CN=CCCC#N + [H][H] = CNCCCC#N: -0.848
CN=CCCC(=O)O + C = CCCC=NC + O=CO: 0.479
CN=CCCC(=O)O + C = CC(=O)O + CCC=NC: 0.160
CN=CCCC(=O)O + CN = CN=CCCC(=O)NC + O: -0.321
CN=CCCC(=O)O = CCC=NC + O=C=O: -0.234
CN=CCCC(C)=O + NO = CN=CCCC(C)=NO + O: -0.377
CN=CCCC(C)=O + O = CN=CCCC(C)(O)O: -0.297
CN=CCCC(C)=O + CO = CN=CCCC(C)(O)OC: -0.287
CN=CCCC(C)=O + [H][H] = CNCCCC(C)=O: -0.824